Conformers, computed (gas phase, atoms numbered as in the SMILES, hydrogens last, ±0.1 kcal/mol)

C/N=C\C=C\C(F)(F)F:

{"conformer": "1", "shape": "N2-C3-C4-C5 180°; C4-C5-C6-F7 -121°", "relative_energy_kcal_per_mol": 0.00}
{"conformer": "2", "shape": "N2-C3-C4-C5 -47°; C4-C5-C6-F7 119°", "relative_energy_kcal_per_mol": 2.82}

C/N=C/C=C\C(N)=O:

{"conformer": "1", "shape": "N2-C3-C4-C5 180°; C4-C5-C6-N7 179°; C5-C6-N7-H15 -5°", "relative_energy_kcal_per_mol": 0.00}
{"conformer": "2", "shape": "N2-C3-C4-C5 8°; C4-C5-C6-N7 -8°; C5-C6-N7-H15 179°; hydrogen bond N7-H···N2 1.85 Å", "relative_energy_kcal_per_mol": 1.31}
{"conformer": "3", "shape": "N2-C3-C4-C5 -177°; C4-C5-C6-N7 48°; C5-C6-N7-H15 19°", "relative_energy_kcal_per_mol": 2.23}

C/N=C\C=C/C(N)=O:

{"conformer": "1", "shape": "N2-C3-C4-C5 178°; C4-C5-C6-N7 171°; C5-C6-N7-H15 -175°", "relative_energy_kcal_per_mol": 0.00}
{"conformer": "2", "shape": "N2-C3-C4-C5 178°; C4-C5-C6-N7 -179°; C5-C6-N7-H15 -2°", "relative_energy_kcal_per_mol": 0.07}
{"conformer": "3", "shape": "N2-C3-C4-C5 175°; C4-C5-C6-N7 173°; C5-C6-N7-H15 -9°", "relative_energy_kcal_per_mol": 0.10}
{"conformer": "4", "shape": "N2-C3-C4-C5 170°; C4-C5-C6-N7 -45°; C5-C6-N7-H15 -172°", "relative_energy_kcal_per_mol": 0.73}

C/N=C\C=C\C(N)=O:

{"conformer": "1", "shape": "N2-C3-C4-C5 180°; C4-C5-C6-N7 -180°; C5-C6-N7-H15 180°", "relative_energy_kcal_per_mol": 0.00}
{"conformer": "2", "shape": "N2-C3-C4-C5 179°; C4-C5-C6-N7 -24°; C5-C6-N7-H15 -23°", "relative_energy_kcal_per_mol": 1.58}
{"conformer": "3", "shape": "N2-C3-C4-C5 -45°; C4-C5-C6-N7 178°; C5-C6-N7-H15 -8°", "relative_energy_kcal_per_mol": 3.05}
{"conformer": "4", "shape": "N2-C3-C4-C5 -41°; C4-C5-C6-N7 -23°; C5-C6-N7-H15 -22°", "relative_energy_kcal_per_mol": 4.48}
{"conformer": "5", "shape": "N2-C3-C4-C5 45°; C4-C5-C6-N7 -22°; C5-C6-N7-H15 -23°", "relative_energy_kcal_per_mol": 4.58}

C/N=C/C=C\[C@H]1CO1:

{"conformer": "1", "shape": "N2-C3-C4-C5 -178°; C4-C5-C6-C7 149°", "relative_energy_kcal_per_mol": 0.00}
{"conformer": "2", "shape": "N2-C3-C4-C5 179°; C4-C5-C6-C7 -82°", "relative_energy_kcal_per_mol": 0.86}
{"conformer": "3", "shape": "N2-C3-C4-C5 178°; C4-C5-C6-C7 -74°", "relative_energy_kcal_per_mol": 0.88}

C/N=C\C=C\[C@H]1CO1:

{"conformer": "1", "shape": "N2-C3-C4-C5 179°; C4-C5-C6-C7 150°", "relative_energy_kcal_per_mol": 0.00}
{"conformer": "2", "shape": "N2-C3-C4-C5 -180°; C4-C5-C6-C7 -68°", "relative_energy_kcal_per_mol": 0.24}
{"conformer": "3", "shape": "N2-C3-C4-C5 39°; C4-C5-C6-C7 150°", "relative_energy_kcal_per_mol": 3.14}
{"conformer": "4", "shape": "N2-C3-C4-C5 -42°; C4-C5-C6-C7 -70°", "relative_energy_kcal_per_mol": 3.58}
{"conformer": "5", "shape": "N2-C3-C4-C5 39°; C4-C5-C6-C7 -68°", "relative_energy_kcal_per_mol": 3.64}